Relaxed molecules, calculated positions (Å). Atoms in the order of the SMILES, hydrogens last

atom x y z
C1 2.652 -0.128 -0.854
C2 1.168 -0.258 -0.755
O3 0.420 -0.288 -1.703
C4 0.576 -0.407 0.657
C5 0.130 -1.859 0.748
O6 0.814 -2.828 0.947
N7 -1.231 -1.873 0.483
C8 -1.796 -0.624 0.347
O9 -2.937 -0.404 0.020
C10 -0.730 0.376 0.766
C11 -0.688 1.722 0.053
N12 -1.873 2.194 -0.370
O13 0.370 2.318 -0.032
H14 2.943 0.809 -0.377
H15 2.960 -0.132 -1.894
H16 3.129 -0.944 -0.309
H17 1.310 -0.178 1.422
H18 -1.747 -2.725 0.327
H19 -0.934 0.595 1.818
H20 -2.668 1.577 -0.405
H21 -1.872 3.055 -0.888

Bonds of each atom but hydrogen, with their lengths:
C1: C2 1.493, H14 1.091, H15 1.085, H16 1.091
C2: C1 1.493, O3 1.208, C4 1.538
O3: C2 1.208
C4: C2 1.538, C5 1.522, C10 1.527, H17 1.085
C5: C4 1.522, O6 1.203, N7 1.387
O6: C5 1.203
N7: C5 1.387, C8 1.378, H18 1.008
C8: N7 1.378, O9 1.207, C10 1.520
O9: C8 1.207
C10: C4 1.527, C8 1.520, C11 1.524, H19 1.094
C11: C10 1.524, N12 1.344, O13 1.217
N12: C11 1.344, H20 1.007, H21 1.005
O13: C11 1.217

Double bonds: C2=O3, C5=O6, C8=O9, C11=O13

SMILES: CC(=O)[C@@H]1C(=O)NC(=O)[C@@H]1C(N)=O


atom x y z
C1 -2.664 0.044 1.636
C2 -1.159 0.042 1.663
O3 -0.528 0.062 2.710
C4 -0.460 0.013 0.386
C5 -0.890 -0.012 -0.928
C6 0.264 -0.036 -1.743
C7 1.368 -0.024 -0.909
C8 2.821 -0.040 -1.231
N9 0.911 0.005 0.369
H10 -3.038 0.069 2.654
H11 -3.029 0.911 1.086
H12 -3.032 -0.847 1.129
H13 -1.915 -0.014 -1.254
H14 0.300 -0.058 -2.818
H15 3.324 0.847 -0.846
H16 3.313 -0.916 -0.808
H17 2.958 -0.063 -2.309
H18 1.456 0.020 1.214

Bonds of each atom but hydrogen, with their lengths:
C1: C2 1.505, H10 1.085, H11 1.090, H12 1.089
C2: C1 1.505, O3 1.223, C4 1.456
O3: C2 1.223
C4: C2 1.456, C5 1.383, N9 1.371
C5: C4 1.383, C6 1.413, H13 1.076
C6: C5 1.413, C7 1.384, H14 1.076
C7: C6 1.384, C8 1.488, N9 1.358
C8: C7 1.488, H15 1.090, H16 1.090, H17 1.087
N9: C4 1.371, C7 1.358, H18 1.006

Double bond: C2=O3
Aromatic bonds: C4:C5, C4:N9, C5:C6, C6:C7, C7:N9

SMILES: CC(=O)c1ccc(C)[nH]1


atom x y z
C1 -2.904 -0.029 3.704
C2 -2.785 0.638 2.556
O3 -1.829 0.492 1.608
C4 -0.853 -0.493 1.870
C5 0.124 -0.556 0.745
C6 0.070 0.202 -0.354
C7 1.018 0.139 -1.470
C8 2.212 -0.586 -1.439
C9 3.033 -0.593 -2.556
N10 2.763 0.062 -3.690
C11 1.627 0.760 -3.715
C12 0.739 0.831 -2.648
H13 -3.733 0.212 4.350
H14 -2.220 -0.799 4.021
H15 -3.486 1.406 2.263
H16 -0.333 -0.258 2.805
H17 -1.336 -1.467 2.003
H18 0.908 -1.294 0.872
H19 -0.739 0.912 -0.452
H20 2.513 -1.135 -0.559
H21 3.960 -1.152 -2.541
H22 1.415 1.292 -4.634
H23 -0.166 1.417 -2.736

Bonds of each atom but hydrogen, with their lengths:
C1: C2 1.333, H13 1.078, H14 1.078
C2: C1 1.333, O3 1.354, H15 1.080
O3: C2 1.354, C4 1.411
C4: O3 1.411, C5 1.491, H16 1.095, H17 1.095
C5: C4 1.491, C6 1.336, H18 1.084
C6: C5 1.336, C7 1.466, H19 1.081
C7: C6 1.466, C8 1.397, C12 1.394
C8: C7 1.397, C9 1.386, H20 1.080
C9: C8 1.386, N10 1.337, H21 1.083
N10: C9 1.337, C11 1.334
C11: N10 1.334, C12 1.390, H22 1.083
C12: C7 1.394, C11 1.390, H23 1.082

Double bonds: C1=C2, C5=C6
Aromatic bonds: C7:C8, C7:C12, C8:C9, C9:N10, N10:C11, C11:C12

C5=C6 E: C4 and C7 on opposite sides

SMILES: C=COC/C=C/c1ccncc1